**Computed bonds broken and formed (gas phase, 298.15 K, bond dissociation enthalpies in kJ/mol, ±1.8 kJ/mol)**

CC(O)B(O)O + N → NC(O)B(O)O + C; broken C-C in CC(O)B(O)O 321.5, N-H in N 448.6; formed C-N in NC(O)B(O)O 322.0, C-H in C 438.0; ΔH 770.1 - 760.0 = 10.1 kJ/mol

ClCC=CC1CO1 + OO → OC1CO1 + OC=CCCl; broken C-C in ClCC=CC1CO1 454.5, O-O in OO 209.5; formed C-O in OC1CO1 441.5, C-O in OC=CCCl 461.7; ΔH 664.0 - 903.2 = -239.2 kJ/mol

C=C=CCC#N + S → C=C=CS + CC#N; broken C-C in C=C=CCC#N 299.2, S-H in S 380.5; formed C-S in C=C=CS 267.5, C-H in CC#N 403.1; ΔH 679.7 - 670.6 = 9.1 kJ/mol